# Computed acidities (gas phase, 298.15 K, from a machine-learned potential, ±2 kJ/mol)

## C1CCC(SCC2CNC2)C1

ion formed	atom	deprotonation enthalpy (kJ/mol)
C1CCC(SCC2C[N-]C2)C1	N	1631

## C1CCC(SCN2CCCN2)CC1

ion formed	atom	deprotonation enthalpy (kJ/mol)
C1CCC(SCN2CCC[N-]2)CC1	N	1587